**Bond dissociation enthalpies (computed, gas phase, 298.15 K, some bonds left out, from a machine-learned potential, ±0.5 kcal/mol)**

**CC(=O)Nc1cccs1**

| bond | radicals formed | bond dissociation enthalpy (kcal/mol) |
| --- | --- | --- |
| C-C | [CH3] + O=[C]Nc1cccs1 | 89.8 |
| C-N | C[C]=O + [NH]c1cccs1 | 75.0 |
| C-N | CC([NH])=O + [c]1cccs1 | 112.3 |
| C-H | [CH2]C(=O)Nc1cccs1 + [H] | 97.6 |
| N-H | CC(=O)[N]c1cccs1 + [H] | 85.6 |
| C-H | CC(=O)Nc1[c]ccs1 + [H] | 116.0 |
| C-H | CC(=O)Nc1c[c]cs1 + [H] | 115.3 |
| C-H | CC(=O)Nc1cc[c]s1 + [H] | 117.7 |

**CC(=O)Oc1cccs1**

| bond | radicals formed | bond dissociation enthalpy (kcal/mol) |
| --- | --- | --- |
| C-C | [CH3] + O=[C]Oc1cccs1 | 93.4 |
| C-O | C[C]=O + [O]c1cccs1 | 59.9 |
| C-O | CC([O])=O + [c]1cccs1 | 99.6 |
| C-H | [CH2]C(=O)Oc1cccs1 + [H] | 98.2 |
| C-H | CC(=O)Oc1[c]ccs1 + [H] | 116.2 |
| C-H | CC(=O)Oc1c[c]cs1 + [H] | 115.1 |
| C-H | CC(=O)Oc1cc[c]s1 + [H] | 117.5 |

**CC(=O)c1ccc(O)s1**

| bond | radicals formed | bond dissociation enthalpy (kcal/mol) |
| --- | --- | --- |
| C-C | [CH3] + O=[C]c1ccc(O)s1 | 84.7 |
| C-C | C[C]=O + Oc1cc[c]s1 | 105.8 |
| C-O | CC(=O)c1cc[c]s1 + [OH] | 111.6 |
| C-H | [CH2]C(=O)c1ccc(O)s1 + [H] | 96.9 |
| C-H | CC(=O)c1[c]cc(O)s1 + [H] | 114.9 |
| C-H | CC(=O)c1c[c]c(O)s1 + [H] | 116.4 |
| O-H | CC(=O)c1ccc([O])s1 + [H] | 72.0 |

**CC(=O)c1ccc(S)s1**

| bond | radicals formed | bond dissociation enthalpy (kcal/mol) |
| --- | --- | --- |
| C-C | C[C]=O + Sc1cc[c]s1 | 103.0 |
| C-S | CC(=O)c1cc[c]s1 + [SH] | 91.2 |
| C-H | [CH2]C(=O)c1ccc(S)s1 + [H] | 96.7 |
| C-H | CC(=O)c1c[c]c(S)s1 + [H] | 116.3 |
| S-H | CC(=O)c1ccc([S])s1 + [H] | 75.4 |

**CC(C)c1ccc(N)s1**

| bond | radicals formed | bond dissociation enthalpy (kcal/mol) |
| --- | --- | --- |
| C-C | [CH3] + C[CH]c1ccc(N)s1 | 72.4 |
| C-C | C[CH]C + Nc1cc[c]s1 | 106.0 |
| C-N | CC(C)c1cc[c]s1 + [NH2] | 104.3 |
| C-H | [CH2]C(C)c1ccc(N)s1 + [H] | 101.8 |
| C-H | C[C](C)c1ccc(N)s1 + [H] | 81.7 |
| C-H | CC(C)c1[c]cc(N)s1 + [H] | 114.7 |
| C-H | CC(C)c1c[c]c(N)s1 + [H] | 115.8 |
| N-H | CC(C)c1ccc([NH])s1 + [H] | 79.6 |

**CC(C)c1ccc(O)s1**

| bond | radicals formed | bond dissociation enthalpy (kcal/mol) |
| --- | --- | --- |
| C-C | [CH3] + C[CH]c1ccc(O)s1 | 73.1 |
| C-C | C[CH]C + Oc1cc[c]s1 | 106.4 |
| C-O | CC(C)c1cc[c]s1 + [OH] | 110.2 |
| C-H | [CH2]C(C)c1ccc(O)s1 + [H] | 101.8 |
| C-H | C[C](C)c1ccc(O)s1 + [H] | 82.3 |
| C-H | CC(C)c1[c]cc(O)s1 + [H] | 114.9 |
| C-H | CC(C)c1c[c]c(O)s1 + [H] | 116.2 |
| O-H | CC(C)c1ccc([O])s1 + [H] | 68.8 |